One bond to hydrogen stretched or pressed, calculated positions (bohr) and forces (hartree/bohr, ±0.00018). Atoms in the order of the SMILES, hydrogens last

molecule,bond,relaxed length (bohr),length (bohr),"force on H, away from its neighbour (hartree/bohr)",energy above the relaxed shape (hartree)
c1ccc(Cc2ccno2)cc1,C8–H19,2.035,2.238,-0.0560,0.0063

# c1ccc(Cc2ccno2)cc1

atom,x (bohr),y (bohr),z (bohr),Fx (hartree/bohr),Fy (hartree/bohr),Fz (hartree/bohr)
C1,-0.439,0.665,-5.773,-0.0001,-0.0002,0.0005
C2,-1.771,2.329,-4.235,0.0003,-0.0003,-0.0002
C3,-2.260,1.701,-1.731,-0.0001,0.0006,-0.0002
C4,-1.432,-0.591,-0.737,-0.0004,0.0001,0.0005
C5,-1.900,-1.235,1.993,0.0005,-0.0004,0.0000
C6,0.246,-0.435,3.635,0.0001,0.0000,-0.0002
C7,2.476,0.744,3.179,0.0010,0.0007,-0.0011
C8,3.598,0.911,5.609,0.0455,0.0204,0.0146
N9,2.177,-0.077,7.370,0.0026,0.0010,0.0007
O10,0.025,-0.945,6.114,0.0000,0.0002,-0.0001
C11,-0.099,-2.248,-2.289,0.0005,-0.0002,-0.0011
C12,0.397,-1.628,-4.795,-0.0005,0.0005,0.0008
H13,-0.061,1.146,-7.720,0.0000,0.0001,-0.0003
H14,-2.430,4.111,-4.986,0.0000,-0.0001,0.0001
H15,-3.296,3.001,-0.537,0.0001,-0.0002,-0.0001
H16,-3.621,-0.319,2.663,-0.0002,0.0002,0.0001
H17,-2.178,-3.266,2.218,0.0001,0.0002,0.0000
H18,3.193,1.387,1.391,-0.0001,-0.0001,0.0005
H19,5.569,1.795,6.194,-0.0493,-0.0222,-0.0144
H20,0.554,-4.032,-1.533,0.0000,-0.0001,0.0002
H21,1.427,-2.933,-5.979,0.0002,-0.0002,-0.0002